# Isomers of C8H17NO (computed, isolated molecules, 298.15 K, machine-learned potential, ±0.02 eV)

isomer,relative enthalpy (eV)
CC(=O)N[C@H](C)CC(C)C,0.000
CC(C)(C)N1CCC[C@H]1O,0.829
CN(C)[C@H]1CCCC[C@@H]1O,1.005
OCC[C@H]1CCCCCN1,1.114
CC[C@H]1C[C@H](N(C)C)CO1,1.557